Calculated deprotonation enthalpies (gas phase, 298.15 K, ±1.9 kJ/mol)

CC(=O)NCC(C)O:

ion formed: atom, deprotonation enthalpy (kJ/mol)
- CC(=O)[N-]CC(C)O: N, 1469.3
- CC(=O)NCC(C)[O-]: O, 1508.5
- [CH2-]C(=O)NCC(C)O: C, 1555.2

CC(=O)NCC(C)OO:

- CC(=O)[N-]CC(C)OO: N, 1458.5
- CC(=O)NCC(C)O[O-]: O, 1476.3
- [CH2-]C(=O)NCC(C)OO: C, 1532.1

CC(=O)OCC(C)F:

- [CH2-]C(=O)OCC(C)F: C, 1534.4

CC(=O)OCC(C)O:

- [CH2-]C(=O)OCC(C)O: C, 1511.7
- CC(=O)OCC(C)[O-]: O, 1539.1